Computed reaction enthalpies from bond strengths (gas phase, 298.15 K, bond dissociation enthalpies in kJ/mol, machine-learned potential, ±3 kJ/mol)

O=C(Nc1cc[nH]c1NO)c1[nH]cnc1B(O)O + hydrogen, [H][H] → O=CNc1cc[nH]c1NO + OB(O)c1c[nH]cn1
Broken: C-C in O=C(Nc1cc[nH]c1NO)c1[nH]cnc1B(O)O 475, H-H in hydrogen, [H][H] 435
Formed: C-H in O=CNc1cc[nH]c1NO 405, C-H in OB(O)c1c[nH]cn1 512
ΔH = 910 - 917 = -7 kJ/mol

O=C(Nc1ccc([N+](=O)[O-])s1)c1cccc2ccccc12 + hydrogen chloride, Cl → O=C(Nc1ccc([N+](=O)[O-])s1)c1ccc(Cl)c2ccccc12 + hydrogen, [H][H]
Broken: C-H in O=C(Nc1ccc([N+](=O)[O-])s1)c1cccc2ccccc12 474, Cl-H in hydrogen chloride, Cl 431
Formed: C-Cl in O=C(Nc1ccc([N+](=O)[O-])s1)c1ccc(Cl)c2ccccc12 404, H-H in hydrogen, [H][H] 435
ΔH = 905 - 839 = 66 kJ/mol